# Geometry, computed (gas phase, Å, at the energy minimum)

24
C8H14FN
H 1.65 -1.50 1.59
H -0.82 2.19 1.44
H -1.56 -0.91 -0.16
C 0.55 -3.39 0.41
C -1.04 1.93 0.40
C 0.92 -1.09 0.90
C 0.13 1.11 -0.21
H -2.04 1.51 0.34
C 0.95 0.23 0.68
C -1.01 -1.78 -0.50
C 0.75 2.46 -0.66
H -1.69 -2.63 -0.53
H 1.19 -3.58 1.26
N 0.05 -2.08 0.44
H 1.27 2.49 -1.61
F 1.33 -3.65 -0.74
H -0.73 4.10 -0.17
H 1.69 0.76 1.27
H -0.23 0.58 -1.09
H 1.41 2.84 0.12
C -0.65 3.09 -0.55
H -1.19 3.02 -1.49
H -0.64 -1.60 -1.51
H -0.27 -4.11 0.37

Structure: CN(/C=C\C1CCC1)CF

38
C14H16N6S2
N 1.07 0.39 -0.44
C -1.95 -1.56 -0.39
H 0.32 -3.06 -2.68
C 1.75 -0.88 -0.58
N -1.31 -1.97 0.67
C -3.64 2.02 2.19
N -4.65 1.63 2.60
H 2.53 -3.19 -2.57
N 1.41 -1.52 -1.86
S -3.56 -1.02 -0.08
H 1.94 1.25 1.25
H 1.50 -1.56 0.25
H 3.75 -2.67 -0.60
C -2.38 2.44 1.65
C -2.22 3.72 1.13
C 2.65 -2.12 -2.39
C 0.98 0.84 0.95
H 0.19 -2.98 -0.91
H -3.99 -1.24 2.34
C -0.99 4.07 0.58
H 3.34 0.16 -1.15
N -2.08 -1.89 1.80
C 3.69 -1.84 -1.30
C -1.33 1.52 1.62
H 1.00 3.43 0.09
C -0.11 1.87 1.06
H 0.75 0.00 1.63
H 0.14 0.30 -0.84
H -3.04 4.42 1.16
H -0.85 5.06 0.18
S -1.33 -1.53 -2.02
H 2.92 -1.65 -3.34
H -1.47 0.53 2.03
C 0.05 3.15 0.54
H 4.69 -1.65 -1.69
C -3.26 -1.41 1.57
N 3.18 -0.67 -0.59
C 0.28 -2.40 -1.83

Structure: N#Cc1cccc(CN[C@@H]2NCCN2CSc2nncs2)c1

35
C14H15BN2O3
O 2.68 -0.97 -3.47
O -1.29 2.86 1.42
C -1.56 1.48 1.65
H 2.81 1.03 -1.41
C -3.04 1.83 -0.39
H 2.19 -1.33 -4.22
H -4.78 -1.37 0.44
C -4.27 -0.45 0.20
H 4.25 -1.30 -1.38
H -0.48 3.08 1.89
H 2.74 -2.69 -0.08
N -4.01 1.44 -1.23
C -4.62 0.29 -0.92
C 3.07 -1.77 0.41
C 0.45 0.83 0.26
C -0.02 -0.42 2.27
B 1.85 -0.62 -2.45
O 0.51 -0.83 -2.60
H 3.75 -2.06 1.21
H 0.20 1.64 -0.42
C 1.54 0.02 0.02
C 2.49 0.02 -1.14
H 1.32 -2.04 2.72
C -0.34 0.61 1.39
H -0.64 -0.58 3.14
C 1.86 -1.02 0.91
H 4.37 -0.13 -0.07
H -2.54 2.76 -0.61
C -2.68 1.08 0.73
N -3.30 -0.06 1.03
C 3.69 -0.80 -0.60
H -1.90 1.31 2.67
C 1.08 -1.24 2.03
H -5.40 -0.04 -1.59
H 0.01 -0.59 -1.82

Structure: OB(O)[C@@H]1CCc2ccc([C@@H](O)c3cnccn3)cc21

20
C7H10F2O
C -1.18 0.27 1.93
C -0.65 -0.84 -1.92
C 0.10 0.66 1.94
C -1.73 0.16 -1.79
H -1.47 1.01 -1.17
H -1.47 -0.71 1.57
F -2.84 -0.44 -1.26
C 0.57 -0.63 -1.43
C 1.23 -0.19 1.44
H 0.35 1.65 2.30
C 1.88 0.40 0.20
H 1.35 -1.39 -1.49
H -1.96 0.92 2.29
H -0.87 -1.76 -2.43
H 2.00 -0.28 2.21
O 0.94 0.54 -0.86
H 2.25 1.41 0.39
H 0.87 -1.19 1.22
H 2.72 -0.22 -0.13
F -2.11 0.62 -3.02

Structure: C=CCCO/C=C\C(F)F

28
C8H18N2
H 0.64 -2.46 -0.86
C 0.93 2.97 1.77
H 1.87 0.59 2.27
H -1.59 -3.44 -0.70
C -0.22 -1.80 -1.00
N 0.38 1.70 1.34
C -0.46 -1.69 -2.50
H 1.70 3.35 1.07
C -0.84 0.49 -0.38
H 0.48 2.15 -0.73
H -1.04 2.57 0.10
H 1.62 -1.39 0.79
C 1.42 0.69 1.28
C 0.83 -0.64 0.86
H 2.21 0.97 0.57
H -1.63 0.22 0.34
H -1.28 -2.52 0.77
H -1.34 -1.08 -2.72
C -1.42 -2.44 -0.31
H -1.30 0.60 -1.37
H -2.33 -1.86 -0.49
N 0.21 -0.51 -0.45
H 0.13 3.71 1.83
H 0.40 -1.24 -2.99
H 0.12 -0.97 1.63
C -0.25 1.82 0.04
H 1.38 2.87 2.75
H -0.64 -2.67 -2.93

Structure: CC(C)N1CCN(C)CC1

13
C5H5ClOS
H -1.09 -0.65 1.03
C 0.13 -0.16 2.68
S -0.46 0.02 -3.46
H 1.64 0.81 0.80
C 0.74 0.36 0.40
C -0.56 -0.16 -1.69
O -1.50 -0.69 -1.16
H -0.54 -0.58 3.42
C 0.59 0.40 -0.94
H -1.65 -0.58 -3.62
C -0.17 -0.20 1.38
H 1.04 0.29 3.04
Cl 1.84 1.14 -1.88

Structure: C=C/C=C(/Cl)C(=O)S